Isomers (computed, isolated molecules, 298.15 K):

**C13H8N8 (±0.9 kcal/mol)**

isomer: ΔH relative to the lowest isomer listed (kcal/mol)
C(=N\c1cccc2c1nnc1ncncc12)/c1cn[nH]n1: 0.0
c1cc(/N=N/c2ccc3ccc4n[nH]nc4c3c2)nnn1: 32.8

**C13H17N3O (±0.3 kcal/mol)**

O=C(C[C@@H]1CC[C@H]2CC[C@H]2C1)c1ccnnn1: 0.0
O=C(C[C@@H]1CC[C@@H]2CC[C@@H]2C1)c1ccnnn1: 0.1
O=C(C[C@@H]1CC[C@H]2CC[C@@H]2C1)c1ccnnn1: 5.0
O=C(C[C@@H]1CC[C@@H]2CC[C@H]2C1)c1ccnnn1: 6.7